**Computed bond dissociation enthalpies (isolated molecules, 298.15 K, ±0.5 kcal/mol)**

CN(C)CC=CC(=O)O

bond: radicals formed | bond dissociation enthalpy (kcal/mol)
- C-H: CN(C)CC=[C]C(=O)O + [H] (hydrogen atom) | 110.9
- O-H: CN(C)CC=CC([O])=O + [H] (hydrogen atom) | 109.3
- C-O: CN(C)CC=C[C]=O + [OH] (hydroxyl radical) | 108.6
- C-H: CN(C)C[C]=CC(=O)O + [H] (hydrogen atom) | 107.4
- C-C: [CH]=CCN(C)C + O=[C]O | 105.3
- C-C: [CH2]N(C)C + [CH]=CC(=O)O | 94.6
- C-H: [CH2]N(C)CC=CC(=O)O + [H] (hydrogen atom) | 93.0
- C-N: [CH3] (methyl radical) + C[N]CC=CC(=O)O | 78.6
- C-H: CN(C)[CH]C=CC(=O)O + [H] (hydrogen atom) | 73.6
- C-N: C[N]C + [CH2]C=CC(=O)O | 62.9

C#CN1CCC(S(C)(=O)=O)CC1=O

- C-H: [C]#CN1CCC(S(C)(=O)=O)CC1=O + [H] (hydrogen atom) | 123.8
- C-N: [C]#C + CS(=O)(=O)C1CC[N]C(=O)C1 | 120.9
- C-H: C#CN1CCC(S([CH2])(=O)=O)CC1=O + [H] (hydrogen atom) | 103.6
- C-H: C#CN1C[CH]C(S(C)(=O)=O)CC1=O + [H] (hydrogen atom) | 98.6
- C-H: C#CN1CC[C](S(C)(=O)=O)CC1=O + [H] (hydrogen atom) | 96.2
- C-H: C#CN1[CH]CC(S(C)(=O)=O)CC1=O + [H] (hydrogen atom) | 93.2
- C-H: C#CN1CCC(S(C)(=O)=O)[CH]C1=O + [H] (hydrogen atom) | 92.9
- C-S: C#CN1CCC([S](=O)=O)CC1=O + [CH3] (methyl radical) | 71.8
- C-S: C#CN1CC[CH]CC1=O + C[S](=O)=O | 69.0

CS(=O)CC(Cl)C(F)F

- C-F: CS(=O)CC(Cl)[CH]F + [F] (fluorine atom) | 118.7
- C-H: [CH2]S(=O)CC(Cl)C(F)F + [H] (hydrogen atom) | 101.8
- C-H: CS(=O)CC(Cl)[C](F)F + [H] (hydrogen atom) | 101.6
- C-H: CS(=O)[CH]C(Cl)C(F)F + [H] (hydrogen atom) | 98.5
- C-H: CS(=O)C[C](Cl)C(F)F + [H] (hydrogen atom) | 96.1
- C-C: CS(=O)C[CH]Cl + F[CH]F | 89.3
- C-C: [CH2]S(C)=O + FC(F)[CH]Cl | 88.7
- C-Cl: CS(=O)C[CH]C(F)F + [Cl] (chlorine atom) | 81.4
- C-S: [CH3] (methyl radical) + O=[S]CC(Cl)C(F)F | 54.8
- C-S: C[S]=O + [CH2]C(Cl)C(F)F | 53.4

CS(=O)(=O)c1cc(Cc2ccccc2)ccn1

- C-H: CS(=O)(=O)c1[c]c(Cc2ccccc2)ccn1 + [H] (hydrogen atom) | 115.4
- C-H: CS(=O)(=O)c1cc(Cc2ccccc2)[c]cn1 + [H] (hydrogen atom) | 114.1
- C-H: CS(=O)(=O)c1cc(Cc2cc[c]cc2)ccn1 + [H] (hydrogen atom) | 113.0
- C-H: CS(=O)(=O)c1cc(Cc2c[c]ccc2)ccn1 + [H] (hydrogen atom) | 112.7
- C-H: CS(=O)(=O)c1cc(Cc2[c]cccc2)ccn1 + [H] (hydrogen atom) | 112.7
- C-H: CS(=O)(=O)c1cc(Cc2ccccc2)c[c]n1 + [H] (hydrogen atom) | 108.3
- C-H: [CH2]S(=O)(=O)c1cc(Cc2ccccc2)ccn1 + [H] (hydrogen atom) | 104.8
- C-C: [CH2]c1ccnc(S(C)(=O)=O)c1 + [c]1ccccc1 (phenyl radical) | 91.7
- C-C: CS(=O)(=O)c1c[c]ccn1 + [CH2]c1ccccc1 (benzyl radical) | 91.7
- C-H: CS(=O)(=O)c1cc([CH]c2ccccc2)ccn1 + [H] (hydrogen atom) | 83.1
- C-S: C[S](=O)=O + [c]1cc(Cc2ccccc2)ccn1 | 77.0
- C-S: [CH3] (methyl radical) + O=[S](=O)c1cc(Cc2ccccc2)ccn1 | 73.0

CC(C)CC=NCC#N

- C-C: [CH2]N=CCC(C)C + [C]#N | 106.4
- C-H: [CH2]C(C)CC=NCC#N + [H] (hydrogen atom) | 101.8
- C-H: CC(C)C[C]=NCC#N + [H] (hydrogen atom) | 97.2
- C-H: C[C](C)CC=NCC#N + [H] (hydrogen atom) | 97.0
- C-C: [CH2]C(C)C + [CH]=NCC#N | 92.2
- C-C: [CH3] (methyl radical) + C[CH]CC=NCC#N | 88.4
- C-H: CC(C)[CH]C=NCC#N + [H] (hydrogen atom) | 87.9
- C-H: CC(C)CC=N[CH]C#N + [H] (hydrogen atom) | 82.9
- C-C: C[CH]C (isopropyl radical) + [CH2]C=NCC#N | 77.6
- C-N: CC(C)CC=[N] + [CH2]C#N | 64.9